# Conformers (computed, gas phase, atoms numbered as in the SMILES, hydrogens last, machine-learned potential, ±0.4 kJ/mol)

## CO[C@@H]1NC[C@H](O)CC[C@@H]1Sc1ccccc1C(C)=O

| conformer | shape | energy above the lowest (kJ/mol) |
| --- | --- | --- |
| 1 | C1-O2-C3-N4 -71°; C5-C6-O7-H29 -52°; C9-C10-S11-C12 158°; C10-S11-C12-C13 -74°; C16-C17-C18-C19 -113°; hydrogen bond O7-H···O2 1.90 Å | 0.0 |
| 2 | C1-O2-C3-N4 -68°; C5-C6-O7-H29 -50°; C9-C10-S11-C12 167°; C10-S11-C12-C13 -76°; C16-C17-C18-C19 -135°; hydrogen bond O7-H···O2 1.92 Å | 8.4 |
| 3 | C1-O2-C3-N4 -64°; C5-C6-O7-H29 171°; C9-C10-S11-C12 145°; C10-S11-C12-C13 101°; C16-C17-C18-C19 47° | 12.0 |
| 4 | C1-O2-C3-N4 -61°; C5-C6-O7-H29 54°; C9-C10-S11-C12 -44°; C10-S11-C12-C13 87°; C16-C17-C18-C19 143° | 12.1 |
| 5 | C1-O2-C3-N4 -70°; C5-C6-O7-H29 -172°; C9-C10-S11-C12 140°; C10-S11-C12-C13 108°; C16-C17-C18-C19 95° | 19.5 |

## O=C[C@@H]1C[C@H](C#Cc2cccc(F)c2)OS1

| conformer | shape | energy above the lowest (kJ/mol) |
| --- | --- | --- |
| 1 | O1-C2-C3-C4 -128° | 0.0 |
| 2 | O1-C2-C3-C4 -32° | 1.0 |
| 3 | O1-C2-C3-C4 -132° | 2.1 |
| 4 | O1-C2-C3-C4 2° | 2.1 |
| 5 | O1-C2-C3-C4 154° | 7.6 |